Conformers, computed (isolated molecules, atoms numbered as in the SMILES, hydrogens last, ±0.4 kJ/mol)

N#C[C@H]1CNCO[C@H]2CCCCC[C@H]12

conformer: shape, ΔE (kJ/mol)
1: differs in other angles, 0.0
2: differs in other angles, 4.2
3: differs in other angles, 7.1
4: differs in other angles, 11.5
5: differs in other angles, 17.2

N#C[C@H]1CNCO[C@@H]2CCCCC[C@H]12

1: differs in other angles, 0.0
2: differs in other angles, 9.1
3: differs in other angles, 12.4
4: differs in other angles, 19.3
5: differs in other angles, 27.8

N#C[C@H]1CNCO[C@@H]2CCCCC[C@@H]12

1: differs in other angles, 0.0
2: differs in other angles, 5.1
3: differs in other angles, 11.3
4: differs in other angles, 18.8
5: differs in other angles, 21.9

N#C[C@H]1CO[C@H]2CNC[C@H]12

1: differs in other angles, 0.0
2: differs in other angles, 0.2